**Conformers, calculated (isolated molecules, atoms numbered as in the SMILES, hydrogens last, ±0.1 kcal/mol)**

CC(=O)NC(=O)CCC(=O)OC(C)=O:

| conformer | shape | energy above the lowest (kcal/mol) |
| --- | --- | --- |
| 1 | C1-C2-N4-C5 1°; C2-N4-C5-O6 0°; N4-C5-C7-C8 -179°; C5-C7-C8-C9 -62°; C7-C8-C9-O10 -30° | 0.00 |
| 2 | C1-C2-N4-C5 179°; C2-N4-C5-O6 179°; N4-C5-C7-C8 -176°; C5-C7-C8-C9 -56°; C7-C8-C9-O10 152° | 0.43 |
| 3 | C1-C2-N4-C5 1°; C2-N4-C5-O6 -1°; N4-C5-C7-C8 177°; C5-C7-C8-C9 56°; C7-C8-C9-O10 -153° | 0.67 |
| 4 | C1-C2-N4-C5 0°; C2-N4-C5-O6 0°; N4-C5-C7-C8 -177°; C5-C7-C8-C9 -174°; C7-C8-C9-O10 57° | 1.73 |
| 5 | C1-C2-N4-C5 0°; C2-N4-C5-O6 0°; N4-C5-C7-C8 178°; C5-C7-C8-C9 -179°; C7-C8-C9-O10 14° | 2.34 |

COC(=O)c1nc(OC(C)=O)c[nH]1:

| conformer | shape | energy above the lowest (kcal/mol) |
| --- | --- | --- |
| 1 | C1-O2-C3-O4 0°; O2-C3-C5-N6 0°; N6-C7-O8-C9 179°; C7-O8-C9-C10 178° | 0.00 |
| 2 | C1-O2-C3-O4 0°; O2-C3-C5-N6 0°; N6-C7-O8-C9 84°; C7-O8-C9-C10 -174° | 1.64 |
| 3 | C1-O2-C3-O4 -1°; O2-C3-C5-N6 180°; N6-C7-O8-C9 178°; C7-O8-C9-C10 179° | 1.89 |
| 4 | C1-O2-C3-O4 1°; O2-C3-C5-N6 2°; N6-C7-O8-C9 -62°; C7-O8-C9-C10 -8° | 4.24 |
| 5 | C1-O2-C3-O4 -180°; O2-C3-C5-N6 0°; N6-C7-O8-C9 -179°; C7-O8-C9-C10 -179° | 5.28 |

CP(C)[C@@]1(Br)S[C@@H](F)[C@@]1(CN)OCc1ccccc1:

| conformer | shape | energy above the lowest (kcal/mol) |
| --- | --- | --- |
| 1 | C1-P2-C4-Br5 -53°; C7-C9-C10-N11 174°; C9-C10-N11-H29 -45°; C7-C9-O12-C13 -64°; C9-O12-C13-C14 161° | 0.00 |
| 2 | C1-P2-C4-Br5 -70°; C7-C9-C10-N11 69°; C9-C10-N11-H29 44°; C7-C9-O12-C13 -178°; C9-O12-C13-C14 -159° | 0.51 |
| 3 | C1-P2-C4-Br5 47°; C7-C9-C10-N11 56°; C9-C10-N11-H29 -151°; C7-C9-O12-C13 -60°; C9-O12-C13-C14 -102° | 0.93 |
| 4 | C1-P2-C4-Br5 -169°; C7-C9-C10-N11 171°; C9-C10-N11-H29 62°; C7-C9-O12-C13 -74°; C9-O12-C13-C14 165° | 1.45 |
| 5 | C1-P2-C4-Br5 73°; C7-C9-C10-N11 175°; C9-C10-N11-H29 -42°; C7-C9-O12-C13 -67°; C9-O12-C13-C14 166° | 2.11 |